Vibrations, calculated (isolated molecules, harmonic)

C#C[C@@H]1COC(=O)[C@@H]1C#N, C7H5NO2

Frequencies (harmonic, cm-1): 65, 104, 143, 152, 194, 264, 395, 431, 443, 489, 545, 663, 675, 678, 699, 716, 857, 890, 968, 1060, 1068, 1074, 1119, 1184, 1219, 1248, 1297, 1333, 1357, 1408, 1529, 1869, 2190, 2298, 3066, 3080, 3129, 3163, 3461
Zero-point energy: 278.3 kJ/mol
Entropy at 298.15 K (vibrations below 60 cm^-1 counted as 60): 390.3 J/(mol K)
Rotational constants (GHz): 2.197, 1.180, 0.887

C#C[C@@H]1COC(=O)[C@H]1C#N, C7H5NO2

Frequencies (harmonic, cm-1): 64, 102, 150, 160, 196, 260, 400, 443, 465, 473, 532, 591, 644, 671, 675, 712, 887, 907, 1021, 1044, 1078, 1092, 1126, 1178, 1206, 1251, 1303, 1341, 1370, 1414, 1531, 1872, 2186, 2308, 3058, 3070, 3078, 3160, 3460
Zero-point energy: 278.0 kJ/mol
Entropy at 298.15 K (vibrations below 60 cm^-1 counted as 60): 391.3 J/(mol K)
Rotational constants (GHz): 1.838, 1.261, 0.789

C#C[C@@H]1COC(=O)[C@@H]1C(=O)OC, C8H8O4

Frequencies (harmonic, cm-1): 33, 73, 97, 127, 150, 156, 188, 228, 268, 278, 363, 441, 491, 540, 564, 628, 660, 667, 697, 768, 796, 885, 911, 945, 1028, 1057, 1068, 1079, 1116, 1185, 1190, 1207, 1230, 1237, 1274, 1305, 1342, 1389, 1411, 1480, 1497, 1506, 1523, 1790, 1857, 2182, 3066, 3070, 3093, 3151, 3155, 3161, 3188, 3461
Zero-point energy: 396.3 kJ/mol
Entropy at 298.15 K (vibrations below 60 cm^-1 counted as 60): 443.9 J/(mol K)
Rotational constants (GHz): 1.218, 0.925, 0.615

C#C[C@@H]1COC(=O)[C@@H]1C(N)=O, C7H7NO3

Frequencies (harmonic, cm-1): 52, 72, 110, 157, 220, 240, 290, 366, 388, 401, 494, 504, 589, 626, 649, 659, 670, 728, 738, 791, 817, 894, 972, 1001, 1025, 1079, 1123, 1150, 1196, 1223, 1250, 1261, 1314, 1368, 1398, 1408, 1524, 1626, 1768, 1832, 2182, 3037, 3068, 3118, 3164, 3462, 3550, 3713
Zero-point energy: 354.5 kJ/mol
Entropy at 298.15 K (vibrations below 60 cm^-1 counted as 60): 412.7 J/(mol K)
Rotational constants (GHz): 1.401, 1.197, 0.832

C#C[C@@H]1COC(=O)[C@H]1C(N)=O, C7H7NO3

Frequencies (harmonic, cm-1): 52, 58, 118, 137, 188, 217, 279, 391, 414, 437, 464, 554, 565, 604, 657, 664, 666, 675, 739, 779, 851, 922, 938, 1009, 1044, 1085, 1113, 1140, 1211, 1215, 1252, 1264, 1292, 1357, 1384, 1407, 1526, 1637, 1773, 1830, 2180, 3081, 3108, 3114, 3166, 3462, 3568, 3710
Zero-point energy: 354.7 kJ/mol
Entropy at 298.15 K (vibrations below 60 cm^-1 counted as 60): 416.5 J/(mol K)
Rotational constants (GHz): 1.605, 0.959, 0.782